Bond lengths and angles (calculated, isolated molecules, atoms numbered as in the SMILES, hydrogens last):

O=C[C@@H](CCCO)C(=O)O:

bond,length (Å)
O1=C2,1.208
C2-C3,1.514
C3-C4,1.536
C4-C5,1.527
C5-C6,1.522
C6-O7,1.413
C3-C8,1.508
C8=O9,1.204
C8-O10,1.345

angle,value (degrees)
O1-C2-C3,123.8
C2-C3-C4,115.0
C2-C3-C8,109.7
C4-C3-C8,112.0
C3-C4-C5,115.2
C4-C5-C6,115.1
C5-C6-O7,112.5
C3-C8-O9,125.2
C3-C8-O10,111.7
O9-C8-O10,123.1

C#CC[C@@H]1CCC=C1S(C)(=O)=O:

bond,length (Å)
C1#C2,1.206
C2-C3,1.461
C3-C4,1.539
C4-C5,1.542
C5-C6,1.540
C6-C7,1.503
C7=C8,1.335
C8-S9,1.748
S9-C10,1.766
S9=O11,1.433
S9=O12,1.436
C8-C4,1.513

angle,value (degrees)
C1-C2-C3,178.3
C2-C3-C4,111.7
C3-C4-C5,112.7
C3-C4-C8,110.8
C5-C4-C8,101.0
C4-C5-C6,105.4
C5-C6-C7,102.9
C6-C7-C8,110.7
C7-C8-S9,122.5
C7-C8-C4,112.7
S9-C8-C4,124.6
C8-S9-C10,103.2
C8-S9-O11,108.6
C8-S9-O12,108.1

C=C[C@@H](Cc1ccccc1)C[C@H](C=C)S(C)(=O)=O:

bond,length (Å)
C1=C2,1.333
C2-C3,1.499
C3-C4,1.538
C4-C5,1.505
C5:C6,1.396
C6:C7,1.389
C7:C8,1.392
C8:C9,1.389
C9:C10,1.392
C3-C11,1.533
C11-C12,1.534
C12-C13,1.497
C13=C14,1.332
C12-S15,1.799
S15-C16,1.767
S15=O17,1.437
S15=O18,1.436
C10:C5,1.393

angle,value (degrees)
C1-C2-C3,124.4
C2-C3-C4,109.9
C2-C3-C11,111.0
C4-C3-C11,109.8
C3-C4-C5,113.2
C4-C5-C6,120.3
C4-C5-C10,121.2
C6-C5-C10,118.5
C5-C6-C7,120.8
C6-C7-C8,120.2
C7-C8-C9,119.6
C8-C9-C10,120.0
C9-C10-C5,120.9
C3-C11-C12,115.6

C/N=C(/C)OC(C)=O:

bond,length (Å)
C1-N2,1.450
N2=C3,1.253
C3-C4,1.486
C3-O5,1.417
O5-C6,1.358
C6-C7,1.498
C6=O8,1.200

angle,value (degrees)
C1-N2-C3,120.1
N2-C3-C4,124.7
N2-C3-O5,123.2
C4-C3-O5,112.0
C3-O5-C6,115.9
O5-C6-C7,110.6
O5-C6-O8,123.1
C7-C6-O8,126.2